## Calculated tautomeric equilibria (gas phase, 298.15 K, from a machine-learned potential, ±0.4 kcal/mol)

| tautomer A | tautomer B | ΔH (A to B) (kcal/mol) | ΔG (A to B) (kcal/mol) |
| --- | --- | --- | --- |
| OC1=CC(O)OC1O | O=C1OC(O)CC1O | -21.7 | -21.4 |
| O=C1CC(O)OC1O | O=C1OC(O)CC1O | -13.1 | -13.0 |
| OC1=C(O)OC(O)C1 | O=C1OC(O)CC1O | -27.3 | -26.6 |
| N#CCC=NC=C(O)O | N#CCC=NCC(=O)O | -13.8 | -14.3 |
| CCCOC(O)=CC#N | CCCOC(=O)CC#N | -18.2 | -19.1 |
| OCC1=NC(=S)CO1 | OCc1nc(S)co1 | -2.6 | -3.3 |
| N=C(O)C1COC(N)C1 | NC(=O)C1COC(N)C1 | -11.0 | -12.1 |
| NC(O)=C1COC(N)C1 | NC(=O)C1COC(N)C1 | -24.2 | -23.5 |
| S=c1cc(Cl)[nH][nH]1 | Sc1cc(Cl)[nH]n1 | -11.6 | -12.4 |
| S=C1CC(Cl)=NN1 | Sc1cc(Cl)[nH]n1 | -6.4 | -6.8 |
| Sc1cc(Cl)n[nH]1 | Sc1cc(Cl)[nH]n1 | 1.3 | 1.1 |
| SC1=NN=C(Cl)C1 | Sc1cc(Cl)[nH]n1 | -15.1 | -15.3 |
| OC(O)=CN1CC1O | O=C(O)CN1CC1O | -22.1 | -20.8 |
| CC(C)C=C(O)CC=O | CC(C)CC(=O)C=CO | -13.7 | -12.7 |
| CC(C)CC(=O)CC=O | CC(C)CC(=O)C=CO | -4.8 | -3.6 |
| CC(C)CC(O)=CC=O | CC(C)CC(=O)C=CO | 0.0 | -0.1 |
| CC(C)C=C(O)C=CO | CC(C)CC(=O)C=CO | -16.6 | -16.0 |